# Reaction enthalpies from bond strengths, computed (isolated molecules, 298.15 K, bond dissociation enthalpies in kcal/mol, ±0.6 kcal/mol)

COC(=O)CNCBr + water (O) -> OCBr + COC(=O)CN: ΔH 10.9 kcal/mol
  broken: C-N in COC(=O)CNCBr 87.9, O-H in water (O) 118.6
  formed: C-O in OCBr 95.0, N-H in COC(=O)CN 100.6

Cc1ccc(CC(=O)N(C)COC(F)(F)F)cc1 + ammonia (N) -> Cc1ccc(N)cc1 + CC(=O)N(C)COC(F)(F)F: ΔH 5.1 kcal/mol
  broken: C-C in Cc1ccc(CC(=O)N(C)COC(F)(F)F)cc1 100.7, N-H in ammonia (N) 107.2
  formed: C-N in Cc1ccc(N)cc1 103.7, C-H in CC(=O)N(C)COC(F)(F)F 99.1